**Bond lengths and angles of CC(=O)CC(=O)[C@@H](O)CC(C)=O, calculated (isolated molecules, atoms numbered as in the SMILES, hydrogens last)**

bond: length (Å)
- C1-C2: 1.497
- C2=O3: 1.213
- C2-C4: 1.525
- C4-C5: 1.520
- C5=O6: 1.209
- C5-C7: 1.528
- C7-O8: 1.405
- C7-C9: 1.522
- C9-C10: 1.510
- C10-C11: 1.502
- C10=O12: 1.214
- C1-H13: 1.091
- C1-H14: 1.085
- C1-H15: 1.090
- C4-H16: 1.089
- C4-H17: 1.087
- C7-H18: 1.094
- O8-H19: 0.968
- C9-H20: 1.093
- C9-H21: 1.090
- C11-H22: 1.085
- C11-H23: 1.091
- C11-H24: 1.090

angle: value (degrees)
- C1-C2-O3: 122.9
- C1-C2-C4: 116.2
- O3-C2-C4: 120.9
- C2-C4-C5: 111.3
- C4-C5-O6: 121.7
- C4-C5-C7: 117.8
- O6-C5-C7: 120.3
- C5-C7-O8: 114.6
- C5-C7-C9: 110.6
- O8-C7-C9: 112.8
- C7-C9-C10: 112.6
- C9-C10-C11: 116.9
- C9-C10-O12: 121.0
- C11-C10-O12: 122.1